**Isomers of C8H10 (calculated, gas phase, 298.15 K, ±0.4 kcal/mol)**

isomer: relative enthalpy (kcal/mol)
- Cc1ccc(C)cc1: 0.4
- Cc1ccccc1C: 0.0
- ethylbenzene, CCc1ccccc1: 2.8
- Cc1cccc(C)c1: 0.3
- C#CCCCC#CC: 80.6